Conformers, computed (gas phase, atoms numbered as in the SMILES, hydrogens last, from a machine-learned potential, ±0.4 kJ/mol)

**CC(C)(C)C(=O)CC(=O)Br**

conformer: shape | relative energy (kJ/mol)
1: C1-C2-C5-O6 107°; C2-C5-C7-C8 154°; C5-C7-C8-O9 106° | 0.0
2: C1-C2-C5-O6 20°; C2-C5-C7-C8 -177°; C5-C7-C8-O9 96° | 3.7
3: C1-C2-C5-O6 146°; C2-C5-C7-C8 -63°; C5-C7-C8-O9 110° | 4.4
4: C1-C2-C5-O6 60°; C2-C5-C7-C8 78°; C5-C7-C8-O9 3° | 4.7

**CN(C)[C@@H]1CS[C@H](CS[C@@H]2CCCC[C@@H]2C(=O)O)N1**

1: C1-N2-C4-C5 -177°; S6-C7-C8-S9 -70°; C7-C8-S9-C10 90°; C8-S9-C10-C11 -126°; C14-C15-C16-O17 -161°; S9 on C10 axial; C16 on C15 equatorial | 0.0
2: C1-N2-C4-C5 -177°; S6-C7-C8-S9 -72°; C7-C8-S9-C10 90°; C8-S9-C10-C11 -123°; C14-C15-C16-O17 8°; S9 on C10 axial; C16 on C15 equatorial | 1.4
3: C1-N2-C4-C5 -53°; S6-C7-C8-S9 56°; C7-C8-S9-C10 61°; C8-S9-C10-C11 180°; C14-C15-C16-O17 117°; S9 on C10 equatorial; C16 on C15 axial | 12.9
4: C1-N2-C4-C5 73°; S6-C7-C8-S9 53°; C7-C8-S9-C10 57°; C8-S9-C10-C11 -157°; C14-C15-C16-O17 -9°; S9 on C10 axial; C16 on C15 equatorial | 13.6
5: C1-N2-C4-C5 -54°; S6-C7-C8-S9 -170°; C7-C8-S9-C10 -50°; C8-S9-C10-C11 -61°; C14-C15-C16-O17 -67°; S9 on C10 equatorial; C16 on C15 axial | 16.4

**CN(C)[C@@H]1CS[C@H](CS[C@@H]2CCCC[C@H]2C(=O)O)N1**

1: C1-N2-C4-C5 -176°; S6-C7-C8-S9 63°; C7-C8-S9-C10 -133°; C8-S9-C10-C11 -162°; C14-C15-C16-O17 133°; S9 on C10 axial; C16 on C15 axial | 0.0
2: C1-N2-C4-C5 -169°; S6-C7-C8-S9 -58°; C7-C8-S9-C10 -86°; C8-S9-C10-C11 -116°; C14-C15-C16-O17 48°; S9 on C10 axial; C16 on C15 axial; hydrogen bond O18-H···N2 1.89 Å | 0.9
3: C1-N2-C4-C5 -176°; S6-C7-C8-S9 57°; C7-C8-S9-C10 59°; C8-S9-C10-C11 -176°; C14-C15-C16-O17 133°; S9 on C10 axial; C16 on C15 axial | 1.2
4: C1-N2-C4-C5 -176°; S6-C7-C8-S9 57°; C7-C8-S9-C10 67°; C8-S9-C10-C11 -103°; C14-C15-C16-O17 -10°; S9 on C10 axial; C16 on C15 axial | 2.0
5: C1-N2-C4-C5 -177°; S6-C7-C8-S9 169°; C7-C8-S9-C10 -105°; C8-S9-C10-C11 -171°; C14-C15-C16-O17 131°; S9 on C10 axial; C16 on C15 axial | 4.5

**CO[N@@]1C[C@@H]1C(C)(C)C**

1: C1-O2-N3-C4 102°; C4-C5-C6-C7 -27° | 0.0
2: C1-O2-N3-C4 -165°; C4-C5-C6-C7 94° | 0.2

**CP(C)CC(=O)/C=C/c1ccccc1**

1: C1-P2-C4-C5 -50°; P2-C4-C5-O6 -85°; C4-C5-C7-C8 -177°; C7-C8-C9-C10 178° | 0.0
2: C1-P2-C4-C5 45°; P2-C4-C5-O6 81°; C4-C5-C7-C8 -2°; C7-C8-C9-C10 -1° | 0.5
3: C1-P2-C4-C5 63°; P2-C4-C5-O6 -101°; C4-C5-C7-C8 -5°; C7-C8-C9-C10 169° | 0.9
4: C1-P2-C4-C5 171°; P2-C4-C5-O6 -106°; C4-C5-C7-C8 179°; C7-C8-C9-C10 -7° | 0.9
5: C1-P2-C4-C5 -73°; P2-C4-C5-O6 104°; C4-C5-C7-C8 -179°; C7-C8-C9-C10 1° | 1.0

**CP(C)CC(=O)/C=C\c1ccccc1**

1: C1-P2-C4-C5 43°; P2-C4-C5-O6 79°; C4-C5-C7-C8 -52°; C7-C8-C9-C10 144° | 0.0
2: C1-P2-C4-C5 175°; P2-C4-C5-O6 49°; C4-C5-C7-C8 42°; C7-C8-C9-C10 37° | 1.6
3: C1-P2-C4-C5 -178°; P2-C4-C5-O6 89°; C4-C5-C7-C8 -50°; C7-C8-C9-C10 -40° | 2.1
4: C1-P2-C4-C5 -71°; P2-C4-C5-O6 103°; C4-C5-C7-C8 -178°; C7-C8-C9-C10 1° | 4.6
5: C1-P2-C4-C5 -159°; P2-C4-C5-O6 115°; C4-C5-C7-C8 132°; C7-C8-C9-C10 -146° | 5.2